Relaxed molecules: calculated positions (Å); atoms in the order of the SMILES, hydrogens last

**N#CC(O)(O)Cc1ccc(N)cc1**

Bonds of each atom but hydrogen, with their lengths:
N1: C2 1.154
C2: N1 1.154, C3 1.488
C3: C2 1.488, O4 1.402, O5 1.395, C6 1.534
O4: C3 1.402, H14 0.962
O5: C3 1.395, H15 0.966
C6: C3 1.534, C7 1.502, H16 1.089, H17 1.089
C7: C6 1.502, C8 1.397, C13 1.395
C8: C7 1.397, C9 1.386, H18 1.081
C9: C8 1.386, C10 1.398, H19 1.081
C10: C9 1.398, N11 1.394, C12 1.394
N11: C10 1.394, H20 1.004, H21 1.005
C12: C10 1.394, C13 1.389, H22 1.083
C13: C7 1.395, C12 1.389, H23 1.084

Angles: N1–C2–C3 177°, C2–C3–O4 110°, C2–C3–O5 106°, C2–C3–C6 110°, O4–C3–O5 112°, O4–C3–C6 107°, O5–C3–C6 113°, C3–C6–C7 111°, C6–C7–C8 121°, C6–C7–C13 121°, C8–C7–C13 118°, C7–C8–C9 121°, C8–C9–C10 121°, C9–C10–N11 121°, C9–C10–C12 119°, N11–C10–C12 121°, C10–C12–C13 120°, C7–C13–C12 121°

{"atoms": ["N", "C", "C", "O", "O", "C", "C", "C", "C", "C", "N", "C", "C", "H", "H", "H", "H", "H", "H", "H", "H", "H", "H"],
 "positions": [[2.682, 4.093, 1.099], [1.869, 3.294, 0.917], [0.838, 2.265, 0.615], [-0.159, 2.815, -0.203], [0.329, 1.866, 1.851], [1.472, 1.108, -0.167], [0.534, -0.06, -0.278], [-0.478, -0.093, -1.24], [-1.363, -1.157, -1.313], [-1.265, -2.227, -0.418], [-2.192, -3.267, -0.454], [-0.259, -2.201, 0.547], [0.625, -1.131, 0.611], [-0.635, 3.466, 0.322], [-0.159, 1.047, 1.698], [1.754, 1.49, -1.147], [2.38, 0.816, 0.358], [-0.575, 0.729, -1.935], [-2.139, -1.161, -2.065], [-2.633, -3.404, -1.346], [-1.867, -4.134, -0.063], [-0.166, -3.021, 1.249], [1.407, -1.135, 1.361]]}

**COC(=O)[C@@H]1CCC[C@H](O[N+](=O)[O-])C1**

Bonds of each atom but hydrogen, with their lengths:
C1: O2 1.433, H15 1.086, H16 1.083, H17 1.087
O2: C1 1.433, C3 1.342
C3: O2 1.342, O4 1.204, C5 1.509
O4: C3 1.204
C5: C3 1.509, C6 1.533, C14 1.524, H18 1.095
C6: C5 1.533, C7 1.525, H19 1.088, H20 1.094
C7: C6 1.525, C8 1.526, H21 1.094, H22 1.089
C8: C7 1.526, C9 1.515, H23 1.092, H24 1.090
C9: C8 1.515, O10 1.449, C14 1.516, H25 1.091
O10: C9 1.449, N11 1.401
N11: O10 1.401, O12 1.197, O13 1.207
O12: N11 1.197
O13: N11 1.207
C14: C5 1.524, C9 1.516, H26 1.092, H27 1.089

Angles: C1–O2–C3 115°, O2–C3–O4 123°, O2–C3–C5 111°, O4–C3–C5 125°, C3–C5–C6 110°, C3–C5–C14 111°, C6–C5–C14 111°, C5–C6–C7 111°, C6–C7–C8 111°, C7–C8–C9 110°, C8–C9–O10 105°, C8–C9–C14 112°, O10–C9–C14 111°, C9–O10–N11 114°, O10–N11–O12 113°, O10–N11–O13 118°, O12–N11–O13 129°, C5–C14–C9 110°

{"atoms": ["C", "O", "C", "O", "C", "C", "C", "C", "C", "O", "N", "O", "O", "C", "H", "H", "H", "H", "H", "H", "H", "H", "H", "H", "H", "H", "H"],
 "positions": [[-1.37, -2.071, -3.466], [-0.439, -1.476, -2.553], [-1.006, -0.793, -1.546], [-2.197, -0.67, -1.415], [0.04, -0.246, -0.606], [0.684, -1.392, 0.183], [1.719, -0.853, 1.164], [1.11, 0.187, 2.1], [0.491, 1.305, 1.286], [-0.086, 2.2, 2.268], [-0.349, 3.492, 1.793], [-0.891, 4.183, 2.607], [-0.006, 3.764, 0.668], [-0.569, 0.789, 0.333], [-2.032, -2.751, -2.938], [-0.767, -2.604, -4.191], [-1.964, -1.301, -3.951], [0.816, 0.22, -1.222], [1.14, -2.102, -0.504], [-0.099, -1.921, 0.734], [2.543, -0.4, 0.605], [2.144, -1.67, 1.746], [0.334, -0.274, 2.715], [1.864, 0.596, 2.773], [1.266, 1.85, 0.745], [-1.371, 0.325, 0.91], [-1.004, 1.608, -0.237]]}

**C[Si](C)(C)[C@@](O)(C#N)CC=O**

Bonds of each atom but hydrogen, with their lengths:
C1: Si2 1.864, H12 1.091, H13 1.090, H14 1.090
Si2: C1 1.864, C3 1.862, C4 1.855, C5 1.927
C3: Si2 1.862, H15 1.091, H16 1.091, H17 1.089
C4: Si2 1.855, H18 1.090, H19 1.091, H20 1.089
C5: Si2 1.927, O6 1.423, C7 1.472, C9 1.530
O6: C5 1.423, H21 0.966
C7: C5 1.472, N8 1.159
N8: C7 1.159
C9: C5 1.530, C10 1.506, H22 1.095, H23 1.093
C10: C9 1.506, O11 1.208, H24 1.103
O11: C10 1.208

Angles: C1–Si2–C3 112°, C1–Si2–C4 112°, C1–Si2–C5 108°, C3–Si2–C4 112°, C3–Si2–C5 107°, C4–Si2–C5 107°, Si2–C5–O6 105°, Si2–C5–C7 107°, Si2–C5–C9 113°, O6–C5–C7 111°, O6–C5–C9 111°, C7–C5–C9 109°, C5–C7–N8 176°, C5–C9–C10 114°, C9–C10–O11 124°

{"atoms": ["C", "Si", "C", "C", "C", "O", "C", "N", "C", "C", "O", "H", "H", "H", "H", "H", "H", "H", "H", "H", "H", "H", "H", "H"],
 "positions": [[-1.158, -1.909, 0.508], [-1.029, -0.198, -0.22], [-0.983, -0.241, -2.081], [-2.366, 0.923, 0.41], [0.646, 0.559, 0.358], [0.687, 1.858, -0.221], [0.604, 0.631, 1.828], [0.508, 0.625, 2.983], [1.85, -0.281, -0.072], [3.178, 0.35, 0.256], [3.303, 1.477, 0.673], [-1.087, -1.876, 1.596], [-0.379, -2.574, 0.134], [-2.119, -2.355, 0.25], [-0.21, -0.911, -2.46], [-1.939, -0.591, -2.473], [-0.797, 0.756, -2.479], [-3.35, 0.568, 0.102], [-2.351, 0.972, 1.5], [-2.227, 1.932, 0.024], [1.505, 2.27, 0.086], [1.826, -0.43, -1.157], [1.822, -1.275, 0.382], [4.066, -0.279, 0.077]]}

**C#C[C@@H](O)/C=C/C(=O)CCO**

Bonds of each atom but hydrogen, with their lengths:
C1: C2 1.205, H12 1.061
C2: C1 1.205, C3 1.470
C3: C2 1.470, O4 1.415, C5 1.498, H13 1.097
O4: C3 1.415, H14 0.960
C5: C3 1.498, C6 1.333, H15 1.083
C6: C5 1.333, C7 1.484, H16 1.081
C7: C6 1.484, O8 1.219, C9 1.508
O8: C7 1.219
C9: C7 1.508, C10 1.517, H17 1.094, H18 1.095
C10: C9 1.517, O11 1.413, H19 1.088, H20 1.094
O11: C10 1.413, H21 0.963

Angles: C1–C2–C3 179°, C2–C3–O4 112°, C2–C3–C5 110°, O4–C3–C5 109°, C3–C5–C6 124°, C5–C6–C7 120°, C6–C7–O8 122°, C6–C7–C9 116°, O8–C7–C9 122°, C7–C9–C10 113°, C9–C10–O11 112°

{"atoms": ["C", "C", "C", "O", "C", "C", "C", "O", "C", "C", "O", "H", "H", "H", "H", "H", "H", "H", "H", "H", "H"],
 "positions": [[1.272, -3.02, -3.193], [1.184, -2.759, -2.02], [1.106, -2.458, -0.583], [2.355, -2.044, -0.063], [0.085, -1.391, -0.33], [0.356, -0.221, 0.248], [-0.719, 0.78, 0.462], [-1.881, 0.551, 0.175], [-0.298, 2.097, 1.063], [-1.442, 3.089, 1.159], [-2.464, 2.636, 2.024], [1.342, -3.243, -4.228], [0.767, -3.367, -0.071], [3.028, -2.634, -0.409], [-0.929, -1.609, -0.642], [1.362, 0.022, 0.56], [0.114, 1.895, 2.056], [0.523, 2.502, 0.463], [-1.082, 4.03, 1.569], [-1.839, 3.286, 0.159], [-2.835, 1.855, 1.601]]}

**Nc1ccc(C[C@@H](C=O)C2CC2)cc1**

Bonds of each atom but hydrogen, with their lengths:
N1: C2 1.400, H15 1.006, H16 1.007
C2: N1 1.400, C3 1.394, C14 1.396
C3: C2 1.394, C4 1.390, H17 1.082
C4: C3 1.390, C5 1.392, H18 1.083
C5: C4 1.392, C6 1.503, C13 1.394
C6: C5 1.503, C7 1.528, H19 1.092, H20 1.091
C7: C6 1.528, C8 1.511, C10 1.511, H21 1.098
C8: C7 1.511, O9 1.207, H22 1.106
O9: C8 1.207
C10: C7 1.511, C11 1.507, C12 1.499, H23 1.084
C11: C10 1.507, C12 1.502, H24 1.082, H25 1.078
C12: C10 1.499, C11 1.502, H26 1.080, H27 1.079
C13: C5 1.394, C14 1.387, H28 1.083
C14: C2 1.396, C13 1.387, H29 1.083

Angles: N1–C2–C3 121°, N1–C2–C14 121°, C3–C2–C14 119°, C2–C3–C4 120°, C3–C4–C5 121°, C4–C5–C6 122°, C4–C5–C13 118°, C6–C5–C13 121°, C5–C6–C7 112°, C6–C7–C8 112°, C6–C7–C10 114°, C8–C7–C10 108°, C7–C8–O9 125°, C7–C10–C11 120°, C7–C10–C12 120°, C11–C10–C12 60°, C10–C11–C12 60°, C10–C12–C11 60°, C5–C13–C14 122°, C2–C14–C13 120°

{"atoms": ["N", "C", "C", "C", "C", "C", "C", "C", "O", "C", "C", "C", "C", "C", "H", "H", "H", "H", "H", "H", "H", "H", "H", "H", "H", "H", "H", "H", "H"],
 "positions": [[-3.618, -2.216, -1.303], [-2.494, -1.788, -0.586], [-1.215, -2.212, -0.945], [-0.099, -1.734, -0.268], [-0.218, -0.824, 0.779], [0.988, -0.26, 1.477], [1.363, 1.13, 0.964], [2.445, 1.765, 1.806], [2.975, 1.243, 2.757], [1.815, 1.143, -0.478], [1.71, 2.416, -1.277], [0.805, 1.256, -1.58], [-1.502, -0.412, 1.133], [-2.625, -0.88, 0.466], [-3.502, -3.11, -1.749], [-4.474, -2.188, -0.773], [-1.095, -2.916, -1.758], [0.884, -2.076, -0.567], [1.844, -0.925, 1.348], [0.808, -0.198, 2.551], [0.492, 1.794, 1.036], [2.754, 2.774, 1.475], [2.681, 0.523, -0.682], [1.274, 3.276, -0.787], [2.497, 2.646, -1.977], [-0.233, 1.328, -1.289], [0.981, 0.698, -2.487], [-1.629, 0.287, 1.951], [-3.611, -0.542, 0.761]]}

**C#CCc1cccc(OS(C)(=O)=O)c1**

Bonds of each atom but hydrogen, with their lengths:
C1: C2 1.205, H15 1.061
C2: C1 1.205, C3 1.460
C3: C2 1.460, C4 1.515, H16 1.092, H17 1.091
C4: C3 1.515, C5 1.393, C14 1.390
C5: C4 1.393, C6 1.389, H18 1.083
C6: C5 1.389, C7 1.391, H19 1.080
C7: C6 1.391, C8 1.384, H20 1.079
C8: C7 1.384, O9 1.400, C14 1.387
O9: C8 1.400, S10 1.599
S10: O9 1.599, C11 1.760, O12 1.417, O13 1.421
C11: S10 1.760, H21 1.085, H22 1.086, H23 1.086
O12: S10 1.417
O13: S10 1.421
C14: C4 1.390, C8 1.387, H24 1.082

Angles: C1–C2–C3 179°, C2–C3–C4 114°, C3–C4–C5 119°, C3–C4–C14 122°, C5–C4–C14 119°, C4–C5–C6 121°, C5–C6–C7 121°, C6–C7–C8 118°, C7–C8–O9 120°, C7–C8–C14 122°, O9–C8–C14 117°, C8–O9–S10 119°, O9–S10–C11 102°, O9–S10–O12 104°, O9–S10–O13 109°, C11–S10–O12 109°, C11–S10–O13 109°, O12–S10–O13 121°, C4–C14–C8 119°

{"atoms": ["C", "C", "C", "C", "C", "C", "C", "C", "O", "S", "C", "O", "O", "C", "H", "H", "H", "H", "H", "H", "H", "H", "H", "H"],
 "positions": [[3.389, -0.432, -1.758], [2.652, -1.242, -1.256], [1.754, -2.212, -0.635], [0.543, -1.599, 0.038], [-0.563, -2.4, 0.315], [-1.673, -1.878, 0.966], [-1.703, -0.541, 1.35], [-0.6, 0.243, 1.062], [-0.556, 1.581, 1.471], [-1.439, 2.656, 0.683], [-0.574, 2.784, -0.844], [-1.274, 3.854, 1.422], [-2.728, 2.113, 0.43], [0.52, -0.262, 0.418], [4.046, 0.271, -2.206], [2.316, -2.79, 0.101], [1.419, -2.922, -1.393], [-0.554, -3.442, 0.019], [-2.524, -2.51, 1.171], [-2.558, -0.108, 1.845], [0.429, 3.145, -0.643], [-1.126, 3.496, -1.45], [-0.56, 1.81, -1.324], [1.364, 0.385, 0.218]]}